# Calculated bond dissociation enthalpies (isolated molecules, 298.15 K, machine-learned potential, ±2 kJ/mol)

## C#Cc1nccc([N+](=O)[O-])n1

bond: radicals formed; bond dissociation enthalpy (kJ/mol)
- C-H: [C]#Cc1nccc([N+](=O)[O-])n1 + hydrogen atom, [H]; 562
- C-C: [C]#C + O=[N+]([O-])c1ccn[c]n1; 560
- C-H: C#Cc1nc[c]c([N+](=O)[O-])n1 + hydrogen atom, [H]; 490
- C-H: C#Cc1n[c]cc([N+](=O)[O-])n1 + hydrogen atom, [H]; 453
- C-N: C#Cc1n[c]ccn1 + O=[N+][O-]; 264

## CSCN(C)C(=O)CC(C)C

- C-H: [CH2]C(C)CC(=O)N(C)CSC + hydrogen atom, [H]; 426
- C-H: CSCN(C)C(=O)C[C](C)C + hydrogen atom, [H]; 405
- C-H: CSCN(C)C(=O)[CH]C(C)C + hydrogen atom, [H]; 396
- C-H: [CH2]SCN(C)C(=O)CC(C)C + hydrogen atom, [H]; 395
- C-H: [CH2]N(CSC)C(=O)CC(C)C + hydrogen atom, [H]; 389
- C-H: CS[CH]N(C)C(=O)CC(C)C + hydrogen atom, [H]; 384
- C-N: C[N]CSC + CC(C)C[C]=O; 382
- C-N: CSC[N]C(=O)CC(C)C + methyl radical, [CH3]; 372
- C-C: C[CH]CC(=O)N(C)CSC + methyl radical, [CH3]; 371
- C-C: CSCN(C)[C]=O + [CH2]C(C)C; 360
- C-C: [CH2]C(=O)N(C)CSC + isopropyl radical, C[CH]C; 356
- C-N: [CH2]SC + C[N]C(=O)CC(C)C; 350
- C-S: methyl radical, [CH3] + CC(C)CC(=O)N(C)C[S]; 314
- C-S: C[S] + [CH2]N(C)C(=O)CC(C)C; 278

## CSC(C)CCC(C)C

- C-H: [CH2]C(C)CCC(C)SC + hydrogen atom, [H]; 425
- C-H: [CH2]C(CCC(C)C)SC + hydrogen atom, [H]; 421
- C-H: CSC(C)C[CH]C(C)C + hydrogen atom, [H]; 414
- C-H: CSC(C)[CH]CC(C)C + hydrogen atom, [H]; 406
- C-H: CSC(C)CC[C](C)C + hydrogen atom, [H]; 405
- C-H: [CH2]SC(C)CCC(C)C + hydrogen atom, [H]; 390
- C-H: CS[C](C)CCC(C)C + hydrogen atom, [H]; 386
- C-C: C[CH]CCC(C)SC + methyl radical, [CH3]; 369
- C-C: [CH2]C(C)SC + [CH2]C(C)C; 367
- C-C: [CH2]CC(C)SC + isopropyl radical, C[CH]C; 365
- C-C: CS[CH]CCC(C)C + methyl radical, [CH3]; 344
- C-C: C[CH]SC + [CH2]CC(C)C; 342
- C-S: methyl radical, [CH3] + CC(C)CCC(C)[S]; 307
- C-S: C[S] + C[CH]CCC(C)C; 300